Reaction enthalpies from bond strengths, computed (gas phase, 298.15 K, bond dissociation enthalpies in kJ/mol, ±2 kJ/mol)

CCc1cnc(CC)nc1 + hydrogen chloride (Cl) → CCc1cnc(CCCl)nc1 + hydrogen ([H][H])
Broken: C-H in CCc1cnc(CC)nc1 428, Cl-H in hydrogen chloride (Cl) 431
Formed: C-Cl in CCc1cnc(CCCl)nc1 357, H-H in hydrogen ([H][H]) 435
ΔH = 859 - 792 = 67 kJ/mol

CCc1cnc(S)nc1 + hydrogen chloride (Cl) → CCc1cnc(Cl)nc1 + hydrogen sulfide (S)
Broken: C-S in CCc1cnc(S)nc1 365, Cl-H in hydrogen chloride (Cl) 431
Formed: C-Cl in CCc1cnc(Cl)nc1 392, S-H in hydrogen sulfide (S) 380
ΔH = 796 - 772 = 24 kJ/mol

CCc1cnc(SC)nc1 + hydrogen bromide (Br) → bromomethane (CBr) + CCc1cnc(S)nc1
Broken: C-S in CCc1cnc(SC)nc1 322, Br-H in hydrogen bromide (Br) 365
Formed: C-Br in bromomethane (CBr) 294, S-H in CCc1cnc(S)nc1 374
ΔH = 687 - 668 = 19 kJ/mol

CCc1cnc([N+](=O)[O-])nc1 + hydrogen sulfide (S) → O=[N+]([O-])c1ncc(S)cn1 + ethane (CC)
Broken: C-C in CCc1cnc([N+](=O)[O-])nc1 445, S-H in hydrogen sulfide (S) 380
Formed: C-S in O=[N+]([O-])c1ncc(S)cn1 375, C-H in ethane (CC) 423
ΔH = 825 - 798 = 27 kJ/mol